Molecules in contact (calculated, isolated molecules, best geometry found, against the relaxed molecules far apart, machine-learned potential, ±0.4 kJ/mol)

pair	interaction energy (kJ/mol)
acetaldehyde, CC=O with phenol, Oc1ccccc1	-34

20
CC=O and Oc1ccccc1, interaction energy -34 kJ/mol
C 0.163 2.934 -0.352
C 1.616 2.772 -0.054
O 2.271 1.790 -0.330
H 0.019 3.842 -0.940
H -0.376 3.075 0.586
H -0.230 2.073 -0.884
H 2.106 3.617 0.456
O 0.722 -0.189 -1.624
C 0.091 -0.933 -0.679
C 0.509 -0.964 0.650
C -0.179 -1.749 1.570
C -1.276 -2.505 1.177
C -1.684 -2.470 -0.154
C -1.009 -1.688 -1.080
H 1.385 0.377 -1.199
H 1.373 -0.388 0.953
H 0.154 -1.772 2.599
H -1.804 -3.116 1.894
H -2.535 -3.055 -0.473
H -1.315 -1.651 -2.116